## Computed isomers (gas phase, 298.15 K)

### C8H10O5 (±0.6 kcal/mol)

{"isomer": "CC(=O)OC/C=C/C(=O)CC(=O)O", "relative_enthalpy_kcal_per_mol": 0.0}
{"isomer": "O=C(O)CC(=O)OC(=O)CC1CC1", "relative_enthalpy_kcal_per_mol": 2.7}
{"isomer": "CC(=O)O/C=C\\[C@H](C=O)CC(=O)O", "relative_enthalpy_kcal_per_mol": 3.6}
{"isomer": "C=CCC(=O)OC(=O)COC(C)=O", "relative_enthalpy_kcal_per_mol": 4.8}
{"isomer": "C=C(CO/C=C/OC(C)=O)C(=O)O", "relative_enthalpy_kcal_per_mol": 24.8}

### C12H14O (±0.2 kcal/mol)

{"isomer": "C=CC[C@H]1C[C@@H]1/C=C/c1ccco1", "relative_enthalpy_kcal_per_mol": 0.0}
{"isomer": "C=CC[C@H]1C[C@H]1/C=C/c1ccco1", "relative_enthalpy_kcal_per_mol": 1.1}
{"isomer": "C=CC[C@H]1C[C@@H]1/C=C\\c1ccco1", "relative_enthalpy_kcal_per_mol": 1.4}
{"isomer": "C=CC[C@H]1C[C@H]1/C=C\\c1ccco1", "relative_enthalpy_kcal_per_mol": 2.2}

### C9H7BrN2O2 (±0.6 kcal/mol)

{"isomer": "CC(=O)Oc1nc2ccc(Br)cc2[nH]1", "relative_enthalpy_kcal_per_mol": 0.0}
{"isomer": "N#Cc1ccc(N[C@H](Br)C(=O)O)cc1", "relative_enthalpy_kcal_per_mol": 6.6}
{"isomer": "N#Cc1ccc([C@H](Br)C[N+](=O)[O-])cc1", "relative_enthalpy_kcal_per_mol": 79.9}

### C12H9ClO (±0.2 kcal/mol)

{"isomer": "C#CCC(=O)/C=C/c1ccc(Cl)cc1", "relative_enthalpy_kcal_per_mol": 0.0}
{"isomer": "C#CCC(=O)/C=C\\c1ccc(Cl)cc1", "relative_enthalpy_kcal_per_mol": 5.2}

### C12H16N2O2S (±0.3 kcal/mol)

{"isomer": "C=C/C=C/c1cc(S(=O)(=O)NC(C)C)ccn1", "relative_enthalpy_kcal_per_mol": 0.0}
{"isomer": "C=C/C=C\\c1cc(S(=O)(=O)NC(C)C)ccn1", "relative_enthalpy_kcal_per_mol": 2.6}

### C12H15NO2 (±0.7 kcal/mol)

{"isomer": "CC(=O)Nc1cccc(/C=C/CCO)c1", "relative_enthalpy_kcal_per_mol": 0.0}
{"isomer": "CC(=O)OC/C=C\\c1cccc(CN)c1", "relative_enthalpy_kcal_per_mol": 4.2}
{"isomer": "COC(=O)c1cccc(/C=C/CCN)c1", "relative_enthalpy_kcal_per_mol": 4.4}
{"isomer": "CN(C)C/C=C/c1cccc(C(=O)O)c1", "relative_enthalpy_kcal_per_mol": 5.0}
{"isomer": "CC(=O)Oc1cccc(/C=C/CCN)c1", "relative_enthalpy_kcal_per_mol": 5.1}
{"isomer": "CC(=O)Oc1cccc(/C=C/N(C)C)c1", "relative_enthalpy_kcal_per_mol": 10.5}
{"isomer": "COC/C=C/c1cccc(NC(C)=O)c1", "relative_enthalpy_kcal_per_mol": 11.0}
{"isomer": "CC(C)C/C=C/c1cccc([N+](=O)[O-])c1", "relative_enthalpy_kcal_per_mol": 64.9}

### C6H12N2O (±0.4 kcal/mol)

{"isomer": "NC(=O)[C@H]1CCC[C@@H]1N", "relative_enthalpy_kcal_per_mol": 0.0}
{"isomer": "NC(=O)[C@H]1CC[C@@H](N)C1", "relative_enthalpy_kcal_per_mol": 0.5}
{"isomer": "CC(C)[C@H]1N[C@@H]1C(N)=O", "relative_enthalpy_kcal_per_mol": 21.8}
{"isomer": "CC(C)[N@]1C[C@H]1C(N)=O", "relative_enthalpy_kcal_per_mol": 25.9}
{"isomer": "CC(=O)C[C@H]1N[C@@H]1CN", "relative_enthalpy_kcal_per_mol": 43.1}
{"isomer": "CC(=O)C[N@]1C[C@H]1CN", "relative_enthalpy_kcal_per_mol": 50.5}

### C4H10N2 (±0.3 kcal/mol)

{"isomer": "CCCC(=N)N", "relative_enthalpy_kcal_per_mol": 0.0}
{"isomer": "CC/N=C/CN", "relative_enthalpy_kcal_per_mol": 18.5}
{"isomer": "CC(C)/C=N/N", "relative_enthalpy_kcal_per_mol": 27.8}